Conformers, computed (gas phase, atoms numbered as in the SMILES, hydrogens last, ±0.004 eV)

**C/N=C(/CCN)c1ccc(N)cc1**

conformer	shape	relative energy (eV)
1	N2-C3-C4-C5 6°; C3-C4-C5-N6 67°; C4-C5-N6-H21 171°; N2-C3-C7-C8 -122°; C9-C10-N11-H25 -26°	0.000
2	N2-C3-C4-C5 103°; C3-C4-C5-N6 -65°; C4-C5-N6-H21 -61°; N2-C3-C7-C8 -57°; C9-C10-N11-H25 26°	0.047
3	N2-C3-C4-C5 -117°; C3-C4-C5-N6 52°; C4-C5-N6-H21 51°; N2-C3-C7-C8 -116°; C9-C10-N11-H25 -156°	0.049
4	N2-C3-C4-C5 111°; C3-C4-C5-N6 178°; C4-C5-N6-H21 -180°; N2-C3-C7-C8 127°; C9-C10-N11-H25 26°	0.073
5	N2-C3-C4-C5 113°; C3-C4-C5-N6 80°; C4-C5-N6-H21 175°; N2-C3-C7-C8 -57°; C9-C10-N11-H25 157°	0.092

**C/N=C(\CCN)c1ccc(N)cc1**

conformer	shape	relative energy (eV)
1	N2-C3-C4-C5 -105°; C3-C4-C5-N6 60°; C4-C5-N6-H21 -66°; N2-C3-C7-C8 12°; C9-C10-N11-H25 -157°	0.000
2	N2-C3-C4-C5 -97°; C3-C4-C5-N6 -176°; C4-C5-N6-H21 177°; N2-C3-C7-C8 -179°; C9-C10-N11-H25 156°	0.025
3	N2-C3-C4-C5 93°; C3-C4-C5-N6 -180°; C4-C5-N6-H21 -60°; N2-C3-C7-C8 3°; C9-C10-N11-H25 26°	0.035
4	N2-C3-C4-C5 95°; C3-C4-C5-N6 -180°; C4-C5-N6-H21 176°; N2-C3-C7-C8 2°; C9-C10-N11-H25 27°	0.035
5	N2-C3-C4-C5 -86°; C3-C4-C5-N6 -71°; C4-C5-N6-H21 -178°; N2-C3-C7-C8 176°; C9-C10-N11-H25 157°	0.041

**C/N=C(/CCN)c1ccccc1**

conformer	shape	relative energy (eV)
1	N2-C3-C4-C5 -119°; C3-C4-C5-N6 52°; C4-C5-N6-H20 172°; N2-C3-C7-C8 73°	0.000
2	N2-C3-C4-C5 -107°; C3-C4-C5-N6 64°; C4-C5-N6-H20 59°; N2-C3-C7-C8 -119°	0.013
3	N2-C3-C4-C5 108°; C3-C4-C5-N6 179°; C4-C5-N6-H20 57°; N2-C3-C7-C8 120°	0.041
4	N2-C3-C4-C5 -109°; C3-C4-C5-N6 69°; C4-C5-N6-H20 -165°; N2-C3-C7-C8 -118°	0.042
5	N2-C3-C4-C5 -107°; C3-C4-C5-N6 -177°; C4-C5-N6-H20 -174°; N2-C3-C7-C8 62°	0.060

**C/N=C(/CCO)B(O)O**

conformer	shape	relative energy (eV)
1	N2-C3-C4-C5 83°; C3-C4-C5-O6 66°; C4-C5-O6-H17 -170°; N2-C3-B7-O8 -130°; C3-B7-O8-H18 2°; hydrogen bond O8-H···O6 1.82 Å	0.000
2	N2-C3-C4-C5 10°; C3-C4-C5-O6 -64°; C4-C5-O6-H17 62°; N2-C3-B7-O8 -60°; C3-B7-O8-H18 -177°; hydrogen bond O6-H···N2 2.06 Å	0.213
3	N2-C3-C4-C5 93°; C3-C4-C5-O6 171°; C4-C5-O6-H17 173°; N2-C3-B7-O8 12°; C3-B7-O8-H18 178°	0.315
4	N2-C3-C4-C5 114°; C3-C4-C5-O6 62°; C4-C5-O6-H17 -165°; N2-C3-B7-O8 -58°; C3-B7-O8-H18 -178°	0.315